**Electron affinities of radicals (computed, gas phase, 298.15 K, ±0.4 kcal/mol)**

{"radical": "[O]c1cnncn1", "anion": "[O-]c1cnncn1", "electron_affinity_kcal_per_mol": 84.3}